Bond dissociation enthalpy by substituent, computed (isolated molecules, 298.15 K, ±0.02 eV):

{"substituent": "carboxymethyl", "molecule": "CC(C)(C)CC(=O)CC(=O)O", "product": "CC(C)(C)[CH]C(=O)CC(=O)O + [H]", "bond_dissociation_enthalpy_ev": 3.997}
{"substituent": "fluoromethyl", "molecule": "CC(C)(C)CC(=O)CF", "product": "CC(C)(C)[CH]C(=O)CF + [H]", "bond_dissociation_enthalpy_ev": 3.973}
{"substituent": "methoxy", "molecule": "COC(=O)CC(C)(C)C", "product": "COC(=O)[CH]C(C)(C)C + [H]", "bond_dissociation_enthalpy_ev": 4.107}
{"substituent": "carboxy", "molecule": "CC(C)(C)CC(=O)C(=O)O", "product": "CC(C)(C)[CH]C(=O)C(=O)O + [H]", "bond_dissociation_enthalpy_ev": 3.905}
{"substituent": "dimethylamino", "molecule": "CN(C)C(=O)CC(C)(C)C", "product": "CN(C)C(=O)[CH]C(C)(C)C + [H]", "bond_dissociation_enthalpy_ev": 4.123}
{"substituent": "methylthio", "molecule": "CSC(=O)CC(C)(C)C", "product": "CSC(=O)[CH]C(C)(C)C + [H]", "bond_dissociation_enthalpy_ev": 4.045}
{"substituent": "H", "molecule": "CC(C)(C)CC=O", "product": "CC(C)(C)[CH]C=O + [H]", "bond_dissociation_enthalpy_ev": 3.957}
{"substituent": "hydroxy", "molecule": "CC(C)(C)CC(=O)O", "product": "CC(C)(C)[CH]C(=O)O + [H]", "bond_dissociation_enthalpy_ev": 4.103}